**Proton affinities (calculated, isolated molecules, 298.15 K, ±0.5 kcal/mol)**

C#CCN=CCC#N:

ion formed	atom	proton affinity (kcal/mol)
C#CC[NH+]=CCC#N	N	211.5
C#CCN=CCC#[NH+]	N	191.6

C#CCN=CCCl:

ion formed	atom	proton affinity (kcal/mol)
C#CC[NH+]=CCCl	N	217.1

C#CCN=CCN:

ion formed	atom	proton affinity (kcal/mol)
C#CC[NH+]=CCN	N	230.0
C#CCN=CC[NH3+]	N	222.8

C#CCN=CCOC:

ion formed	atom	proton affinity (kcal/mol)
C#CC[NH+]=CCOC	N	226.4

C(=NCC1CC1)c1cccs1:

ion formed	atom	proton affinity (kcal/mol)
C(=[NH+]CC1CC1)c1cccs1	N	231.9

C(Cc1ccccc1)=NCC1CC1:

ion formed	atom	proton affinity (kcal/mol)
C(Cc1ccccc1)=[NH+]CC1CC1	N	233.0

C=C(C)C=NCC(C)=O:

ion formed	atom	proton affinity (kcal/mol)
C=C(C)C=[NH+]CC(C)=O	N	228.7

C=C(C)C=NCCc1ccccc1:

ion formed	atom	proton affinity (kcal/mol)
C=C(C)C=[NH+]CCc1ccccc1	N	231.8